Bond dissociation enthalpies (calculated, gas phase, 298.15 K, machine-learned potential, ±0.03 eV)

COC(=O)c1cnc(-c2ccccc2)nc1:

bond: radicals formed | bond dissociation enthalpy (eV)
C-O: [CH3] + [O]C(=O)c1cnc(-c2ccccc2)nc1 | 3.875
C-H: [CH2]OC(=O)c1cnc(-c2ccccc2)nc1 + [H] | 4.315
C-O: C[O] + O=[C]c1cnc(-c2ccccc2)nc1 | 4.393
C-H: COC(=O)c1[c]nc(-c2ccccc2)nc1 + [H] | 4.640
C-C: CO[C]=O + [c]1cnc(-c2ccccc2)nc1 | 4.728
C-H: COC(=O)c1cnc(-c2cc[c]cc2)nc1 + [H] | 4.888
C-H: COC(=O)c1cnc(-c2c[c]ccc2)nc1 + [H] | 4.888
C-H: COC(=O)c1cnc(-c2[c]cccc2)nc1 + [H] | 4.940
C-C: COC(=O)c1cn[c]nc1 + [c]1ccccc1 | 5.138

Nc1ccc(CC(=S)OCCCl)cc1:

C-O: Nc1ccc(CC([O])=S)cc1 + [CH2]CCl | 2.665
C-C: [CH2]c1ccc(N)cc1 + S=[C]OCCCl | 3.372
C-H: Nc1ccc([CH]C(=S)OCCCl)cc1 + [H] | 3.420
C-Cl: [CH2]COC(=S)Cc1ccc(N)cc1 + [Cl] | 3.665
C-C: [CH2]OC(=S)Cc1ccc(N)cc1 + [CH2]Cl | 3.807
N-H: [NH]c1ccc(CC(=S)OCCCl)cc1 + [H] | 3.934
C-C: Nc1cc[c]cc1 + [CH2]C(=S)OCCCl | 4.063
C-O: Nc1ccc(C[C]=S)cc1 + [O]CCCl | 4.167
C-H: Nc1ccc(CC(=S)O[CH]CCl)cc1 + [H] | 4.191
C-H: Nc1ccc(CC(=S)OC[CH]Cl)cc1 + [H] | 4.229
C-N: [NH2] + S=C(Cc1cc[c]cc1)OCCCl | 4.526
C-H: Nc1c[c]c(CC(=S)OCCCl)cc1 + [H] | 4.900
C-H: Nc1[c]cc(CC(=S)OCCCl)cc1 + [H] | 4.914